## Computed electron affinities of radicals (isolated molecules, 298.15 K, from a machine-learned potential, ±2 kJ/mol)

radical	anion	electron affinity (kJ/mol)
[S]CCCCCC1CC1	[S-]CCCCCC1CC1	201.3
CS[CH]C(=O)NCCO	CS[CH-]C(=O)NCCO	204.3
[CH2]C(=O)PC	[CH2-]C(=O)PC	210.1
CSCC(=O)NCC[O]	CSCC(=O)NCC[O-]	250.3
CSCC(=O)[N]CCO	CSCC(=O)[N-]CCO	313.6